Reaction enthalpies from bond strengths, calculated (gas phase, 298.15 K, bond dissociation enthalpies in kcal/mol, ±0.5 kcal/mol)

COC(=O)OC[SiH3] + C (methane) -> COC(C)=O (methyl acetate) + OC[SiH3]: ΔH 7.9 kcal/mol
  broken: C-O in COC(=O)OC[SiH3] 94.8, C-H in C (methane) 104.7
  formed: C-C in COC(C)=O (methyl acetate) 94.5, O-H in OC[SiH3] 97.1

COCCOC(=O)OC + O (water) -> COCCOC(=O)O + CO (methanol): ΔH 4.5 kcal/mol
  broken: C-O in COCCOC(=O)OC 102.0, O-H in O (water) 118.6
  formed: C-O in COCCOC(=O)O 111.4, O-H in CO (methanol) 104.7

NCCOC(=O)OCF + C (methane) -> COC(=O)OCCN + CF (fluoromethane): ΔH 10.3 kcal/mol
  broken: O-C in NCCOC(=O)OCF 94.4, C-H in C (methane) 104.7
  formed: O-C in COC(=O)OCCN 87.8, C-H in CF (fluoromethane) 101.0

NCOC(=O)OCF + ClCl (chlorine) -> NCl + O=C(OCF)OCCl: ΔH 5.8 kcal/mol
  broken: N-C in NCOC(=O)OCF 92.0, Cl-Cl in ClCl (chlorine) 57.8
  formed: N-Cl in NCl 61.3, C-Cl in O=C(OCF)OCCl 82.7

C#CCCOC=O + O (water) -> C#CCCO ((2-hydroxyethyl)acetylene) + O=CO (formic acid): ΔH 2.9 kcal/mol
  broken: C-O in C#CCCOC=O 92.3, O-H in O (water) 118.6
  formed: C-O in C#CCCO ((2-hydroxyethyl)acetylene) 96.0, O-H in O=CO (formic acid) 112.0